Conformers of C[C@@H]1C[C@H](N)C[C@H]([Si](C)(C)C)O1, calculated (gas phase, atoms numbered as in the SMILES, hydrogens last, machine-learned potential, ±0.4 kJ/mol)

conformer: shape, ΔE (kJ/mol)
1: C3-C4-N5-H20 -180°; C6-C7-Si8-C9 60°; C1 on C2 equatorial; N5 on C4 equatorial; Si8 on C7 equatorial, 0.0
2: C3-C4-N5-H20 60°; C6-C7-Si8-C9 -60°; C1 on C2 equatorial; N5 on C4 equatorial; Si8 on C7 equatorial, 0.2
3: C3-C4-N5-H20 170°; C6-C7-Si8-C9 56°; hydrogen bond N5-H···O12 2.29 Å, 25.2